Reaction thermochemistry, computed (gas phase, 298.15 K, from a machine-learned potential, ±0.7 kcal/mol):

reaction: type, heat of reaction (kcal/mol), Gibbs energy of reaction (kcal/mol)
C=CC(O)c1ccc(C#N)cc1 + ClCl (chlorine) -> C=CC(O)c1ccc(C#N)cc1Cl + Cl (hydrogen chloride): chlorination of the aromatic ring, -28.1, -27.4
C=CC(O)c1ccc(C#N)cc1 + Br (hydrogen bromide) -> CC(Br)C(O)c1ccc(C#N)cc1: addition of hydrogen bromide to the C=C bond, -20.9, -9.7
C=CC(O)c1ccc(C#N)cc1 + O (water) -> C=CC(O)c1ccc(C(N)=O)cc1: addition of water to the C≡N bond, -17.3, -5.9
C=CC(O)c1ccc(C#N)cc1 + Cl (hydrogen chloride) -> CC(Cl)C(O)c1ccc(C#N)cc1: addition of hydrogen chloride to the C=C bond, -19.0, -7.9